# Isomers of C6H10O2, calculated (gas phase, 298.15 K, from a machine-learned potential, ±1.5 kJ/mol)

isomer: enthalpy above the lowest of these (kJ/mol)
CC(=O)OC1CCC1 (acetoxycyclobutane): 0.0
CC(=O)CC/C=C\O: 6.4